**Snake of single atoms of Si, Si12, computed**

Start (Å):
Si (0.06, -0.02, 0.04); Si (1.25, 1.86, -0.04); Si (3.07, 2.97, 0.05); Si (4.76, 1.60, 0.05); Si (5.95, -0.49, -0.00); Si (7.22, -2.22, -0.01); Si (9.16, -2.97, 0.04); Si (10.68, -1.35, -0.02); Si (11.82, 0.66, -0.05); Si (13.06, 2.42, 0.02); Si (15.17, 2.76, 0.03); Si (16.61, 0.99, 0.11)

Relaxed: Si12
Energy released: 12.7 eV, ±2%

Relaxed positions (Å):
Si 5.45 -1.03 -1.20
Si 5.65 0.81 0.34
Si 6.10 2.70 1.47
Si 7.52 2.29 -0.29
Si 7.39 0.21 -1.47
Si 6.88 -1.34 0.66
Si 8.00 -1.62 2.57
Si 9.29 -0.71 0.91
Si 9.65 -0.37 -1.32
Si 9.75 1.58 0.20
Si 11.91 2.50 0.05
Si 11.24 1.21 -1.66

* * *

**Spring of single atoms of Al, Cl and H, Al8H8Cl8**

Start (Å):
H 1.98 1.57 0.36
Al 0.86 2.56 0.67
Cl -0.96 2.43 1.08
H -2.25 1.36 1.39
Al -2.53 -0.23 1.68
Cl -1.82 -1.74 2.15
H -0.44 -2.53 2.54
Al 1.21 -2.39 2.76
Cl 2.29 -1.20 3.11
H 2.66 0.45 3.51
Al 1.80 1.88 3.83
Cl 0.29 2.58 4.26
H -1.38 2.29 4.59
Al -2.45 1.02 4.81
Cl -2.52 -0.58 5.27
H -1.70 -2.05 5.68
Al 0.16 -2.69 5.88
Cl 1.57 -2.11 6.31
H 2.59 -0.77 6.69
Al 2.46 0.85 7.20
Cl 1.46 2.24 7.37
H -0.14 2.69 7.63
Al -1.71 2.11 8.15
Cl -2.69 0.50 8.45

Relaxed: Al5H5Cl5 and Al3H3Cl3
Energy released: 1015 kcal/mol, ±2%

Heated to 2200 K, 1.5 ps at each temperature: Al2H2Cl3, AlH3, AlH2Cl, AlCl2, AlH and 2 AlCl